Electron affinities of radicals, computed (gas phase, 298.15 K, ±0.6 kcal/mol):

radical: anion; electron affinity (kcal/mol)
- CC(C)(C)c1nc2ccc([NH])cc2[nH]1: CC(C)(C)c1nc2ccc([NH-])cc2[nH]1; 35.1
- CC(C)(C)c1nc2ccc([O])cc2[nH]1: CC(C)(C)c1nc2ccc([O-])cc2[nH]1; 48.0
- CC(C)(C)C1=Nc2ccc(N)cc2[N]1: CC(C)(C)c1nc2ccc(N)cc2[n-]1; 61.0
- CC(C)(C)C1=Nc2ccc(O)cc2[N]1: CC(C)(C)c1nc2ccc(O)cc2[n-]1; 66.9
- CC(C)(C)C1=Nc2ccccc2[N]1: CC(C)(C)c1nc2ccccc2[n-]1; 71.5
- CC(C)(C)C1=Nc2ccc(F)cc2[N]1: CC(C)(C)c1nc2ccc(F)cc2[n-]1; 75.9
- CC(C)(C)C1=Nc2ccc(Cl)cc2[N]1: CC(C)(C)c1nc2ccc(Cl)cc2[n-]1; 77.9
- CC(C)(C)C1=Nc2ccc([N+](=O)[O-])cc2[N]1: CC(C)(C)c1nc2ccc([N+](=O)[O-])cc2[n-]1; 88.3